Computed reaction enthalpies from bond strengths (gas phase, 298.15 K, bond dissociation enthalpies in kJ/mol, ±2 kJ/mol)

C#CCCCS + [H][H] (hydrogen) → C#C (acetylene) + CCCS
Broken: C-C in C#CCCCS 526, H-H in [H][H] (hydrogen) 435
Formed: C-H in C#C (acetylene) 557, C-H in CCCS 424
ΔH = 961 - 981 = -20 kJ/mol

CC(=O)NCC(=O)NCC(C)C + F (hydrogen fluoride) → CC(=O)NF + CC(=O)NCC(C)C
Broken: N-C in CC(=O)NCC(=O)NCC(C)C 396, F-H in F (hydrogen fluoride) 570
Formed: N-F in CC(=O)NF 301, C-H in CC(=O)NCC(C)C 412
ΔH = 966 - 713 = 253 kJ/mol